**Bond lengths and angles (computed, gas phase, atoms numbered as in the SMILES, hydrogens last)**

N#C[C@@H]1CCCC[C@@H]1/N=C/c1cccc2nnncc12

bond,length (Å)
N1#C2,1.156
C2-C3,1.468
C3-C4,1.535
C4-C5,1.524
C5-C6,1.525
C6-C7,1.526
C7-C8,1.525
C8-N9,1.447
N9=C10,1.271
C10-C11,1.468
C11:C12,1.380
C12:C13,1.411
C13:C14,1.368
C14:C15,1.414
C15:N16,1.370
N16:N17,1.286
N17:N18,1.364
N18:C19,1.313
C19:C20,1.417
C8-C3,1.538
C20:C11,1.429
C20:C15,1.401
C3-H21,1.091
C4-H22,1.089
C4-H23,1.093
C5-H24,1.093
C5-H25,1.090
C6-H26,1.094
C6-H27,1.090
C7-H28,1.091
C7-H29,1.092
C8-H30,1.100
C10-H31,1.098
C12-H32,1.083
C13-H33,1.080
C14-H34,1.080
C19-H35,1.079

angle,value (degrees)
N1-C2-C3,177.9
C2-C3-C4,110.3
C2-C3-C8,110.3
C4-C3-C8,110.4
C3-C4-C5,111.4
C4-C5-C6,110.9
C5-C6-C7,111.3
C6-C7-C8,111.1
C7-C8-N9,109.8
C7-C8-C3,110.8
N9-C8-C3,109.1
C8-N9-C10,117.5
N9-C10-C11,124.4
C10-C11-C12,116.8

N#C[C@@H]1CCCC[C@@H]1/N=C\c1cccc2nnncc12

bond,length (Å)
N1#C2,1.157
C2-C3,1.465
C3-C4,1.533
C4-C5,1.524
C5-C6,1.524
C6-C7,1.525
C7-C8,1.528
C8-N9,1.456
N9=C10,1.272
C10-C11,1.494
C11:C12,1.376
C12:C13,1.414
C13:C14,1.372
C14:C15,1.410
C15:N16,1.372
N16:N17,1.284
N17:N18,1.371
N18:C19,1.309
C19:C20,1.412
C8-C3,1.544
C20:C11,1.418
C20:C15,1.400
C3-H21,1.094
C4-H22,1.090
C4-H23,1.090
C5-H24,1.090
C5-H25,1.094
C6-H26,1.090
C6-H27,1.091
C7-H28,1.091
C7-H29,1.094
C8-H30,1.095
C10-H31,1.089
C12-H32,1.081
C13-H33,1.080
C14-H34,1.080
C19-H35,1.084

angle,value (degrees)
N1-C2-C3,178.1
C2-C3-C4,111.3
C2-C3-C8,109.9
C4-C3-C8,112.2
C3-C4-C5,110.1
C4-C5-C6,111.2
C5-C6-C7,110.9
C6-C7-C8,112.4
C7-C8-N9,109.6
C7-C8-C3,109.3
N9-C8-C3,107.9
C8-N9-C10,119.6
N9-C10-C11,127.5
C10-C11-C12,120.9

N#C[C@@H]1CCCC[C@H]1S(N)(=O)=O

bond,length (Å)
N1#C2,1.157
C2-C3,1.466
C3-C4,1.536
C4-C5,1.522
C5-C6,1.523
C6-C7,1.525
C7-C8,1.529
C8-S9,1.794
S9-N10,1.634
S9=O11,1.429
S9=O12,1.430
C8-C3,1.537
C3-H13,1.093
C4-H14,1.090
C4-H15,1.093
C5-H16,1.090
C5-H17,1.093
C6-H18,1.094
C6-H19,1.090
C7-H20,1.093
C7-H21,1.088
C8-H22,1.091
N10-H23,1.010
N10-H24,1.009

angle,value (degrees)
N1-C2-C3,179.7
C2-C3-C4,110.0
C2-C3-C8,112.8
C4-C3-C8,110.3
C3-C4-C5,110.7
C4-C5-C6,111.0
C5-C6-C7,111.3
C6-C7-C8,110.5
C7-C8-S9,108.7
C7-C8-C3,109.8
S9-C8-C3,111.8
C8-S9-N10,103.4
C8-S9-O11,107.8
C8-S9-O12,106.6

N#C[C@@H]1CCCC[C@@H]2N[C@H]12

bond,length (Å)
N1#C2,1.157
C2-C3,1.471
C3-C4,1.533
C4-C5,1.523
C5-C6,1.524
C6-C7,1.522
C7-C8,1.508
C8-N9,1.471
N9-C10,1.465
C10-C3,1.520
C10-C8,1.479
C3-H11,1.094
C4-H12,1.090
C4-H13,1.090
C5-H14,1.091
C5-H15,1.095
C6-H16,1.091
C6-H17,1.091
C7-H18,1.092
C7-H19,1.094
C8-H20,1.085
N9-H21,1.012
C10-H22,1.084

angle,value (degrees)
N1-C2-C3,179.3
C2-C3-C4,109.0
C2-C3-C10,107.9
C4-C3-C10,116.3
C3-C4-C5,114.5
C4-C5-C6,115.3
C5-C6-C7,115.4
C6-C7-C8,116.8
C7-C8-N9,118.9
C7-C8-C10,126.5
N9-C8-C10,59.6
C8-N9-C10,60.5
N9-C10-C3,118.0
N9-C10-C8,60.0

N#C[C@@H]1CCCCC[C@@H]1C(=O)O

bond,length (Å)
N1#C2,1.157
C2-C3,1.468
C3-C4,1.539
C4-C5,1.529
C5-C6,1.529
C6-C7,1.525
C7-C8,1.527
C8-C9,1.527
C9-C10,1.516
C10=O11,1.200
C10-O12,1.351
C9-C3,1.546
C3-H13,1.090
C4-H14,1.090
C4-H15,1.091
C5-H16,1.094
C5-H17,1.090
C6-H18,1.091
C6-H19,1.094
C7-H20,1.094
C7-H21,1.091
C8-H22,1.088
C8-H23,1.093
C9-H24,1.094
O12-H25,0.965

angle,value (degrees)
N1-C2-C3,178.5
C2-C3-C4,108.5
C2-C3-C9,110.6
C4-C3-C9,114.1
C3-C4-C5,115.1
C4-C5-C6,112.9
C5-C6-C7,116.0
C6-C7-C8,115.9
C7-C8-C9,112.2
C8-C9-C10,112.2
C8-C9-C3,114.6
C10-C9-C3,110.1
C9-C10-O11,126.3
C9-C10-O12,111.0

N#C[C@@H]1CCCCC[C@H]1C(=O)O

bond,length (Å)
N1#C2,1.157
C2-C3,1.468
C3-C4,1.540
C4-C5,1.529
C5-C6,1.530
C6-C7,1.530
C7-C8,1.531
C8-C9,1.536
C9-C10,1.512
C10=O11,1.204
C10-O12,1.347
C9-C3,1.538
C3-H13,1.091
C4-H14,1.090
C4-H15,1.090
C5-H16,1.092
C5-H17,1.090
C6-H18,1.092
C6-H19,1.092
C7-H20,1.090
C7-H21,1.093
C8-H22,1.088
C8-H23,1.092
C9-H24,1.094
O12-H25,0.966

angle,value (degrees)
N1-C2-C3,178.6
C2-C3-C4,109.9
C2-C3-C9,108.5
C4-C3-C9,116.3
C3-C4-C5,114.5
C4-C5-C6,115.3
C5-C6-C7,115.5
C6-C7-C8,115.1
C7-C8-C9,113.7
C8-C9-C10,110.8
C8-C9-C3,115.4
C10-C9-C3,109.6
C9-C10-O11,126.0
C9-C10-O12,111.6